## Bond dissociation enthalpies, computed (gas phase, 298.15 K, some bonds left out, machine-learned potential, ±0.5 kcal/mol)

### CC(=O)CPCN

bond	radicals formed	bond dissociation enthalpy (kcal/mol)
C-P	CC(=O)C[PH] + [CH2]N	65.3
C-P	[CH2]C(C)=O + NC[PH]	68.8
P-H	CC(=O)C[P]CN + [H]	80.6
C-N	[CH2]PCC(C)=O + [NH2]	80.7
C-C	C[C]=O + [CH2]PCN	81.2
C-C	[CH3] + NCPC[C]=O	84.7
C-H	CC(=O)CP[CH]N + [H]	86.2
C-H	CC(=O)[CH]PCN + [H]	88.7
C-H	[CH2]C(=O)CPCN + [H]	96.3
N-H	CC(=O)CPC[NH] + [H]	97.2

### CC(=O)NCP

bond	radicals formed	bond dissociation enthalpy (kcal/mol)
C-P	[CH2]NC(C)=O + [PH2]	62.7
P-H	CC(=O)NC[PH] + [H]	81.7
C-C	[CH3] + O=[C]NCP	88.3
C-H	CC(=O)N[CH]P + [H]	89.0
C-N	CC([NH])=O + [CH2]P	89.6
C-N	C[C]=O + [NH]CP	92.7
C-H	[CH2]C(=O)NCP + [H]	98.5
N-H	CC(=O)[N]CP + [H]	102.5

### CC(=O)NPCC(=O)O

bond	radicals formed	bond dissociation enthalpy (kcal/mol)
C-P	CC(=O)N[PH] + [CH2]C(=O)O	67.2
P-H	CC(=O)N[P]CC(=O)O + [H]	78.3
N-P	CC([NH])=O + O=C(O)C[PH]	88.2
C-C	[CH3] + O=[C]NPCC(=O)O	88.3
C-N	C[C]=O + [NH]PCC(=O)O	88.8
C-C	[CH2]PNC(C)=O + O=[C]O	90.3
C-H	CC(=O)NP[CH]C(=O)O + [H]	92.7
N-H	CC(=O)[N]PCC(=O)O + [H]	97.1
C-H	[CH2]C(=O)NPCC(=O)O + [H]	98.4
C-O	CC(=O)NPC[C]=O + [OH]	108.8
O-H	CC(=O)NPCC([O])=O + [H]	109.1

### CC(=O)OCPBr

bond	radicals formed	bond dissociation enthalpy (kcal/mol)
C-P	[CH2]OC(C)=O + [PH]Br	67.0
Br-P	CC(=O)OC[PH] + [Br]	68.8
P-H	CC(=O)OC[P]Br + [H]	77.8
C-O	CC([O])=O + [CH2]PBr	82.3
C-H	CC(=O)O[CH]PBr + [H]	93.4
C-O	C[C]=O + [O]CPBr	95.0
C-C	[CH3] + O=[C]OCPBr	96.0
C-H	[CH2]C(=O)OCPBr + [H]	98.8

### CC(=O)OCPC(=O)O

bond	radicals formed	bond dissociation enthalpy (kcal/mol)
C-P	[CH2]OC(C)=O + O=C(O)[PH]	71.3
C-P	CC(=O)OC[PH] + O=[C]O	72.1
C-O	CC([O])=O + [CH2]PC(=O)O	82.6
P-H	CC(=O)OC[P]C(=O)O + [H]	82.7
C-O	C[C]=O + [O]CPC(=O)O	94.6
C-C	[CH3] + O=[C]OCPC(=O)O	95.2
C-H	CC(=O)O[CH]PC(=O)O + [H]	95.8
C-H	[CH2]C(=O)OCPC(=O)O + [H]	98.3
C-O	CC(=O)OCP[C]=O + [OH]	102.7

### CC(=O)OPCC(C)C

bond	radicals formed	bond dissociation enthalpy (kcal/mol)
C-O	C[C]=O + CC(C)CP[O]	70.1
C-P	CC(=O)O[PH] + [CH2]C(C)C	72.5
P-H	CC(=O)O[P]CC(C)C + [H]	79.6
C-C	[CH2]POC(C)=O + C[CH]C	84.6
O-P	CC([O])=O + CC(C)C[PH]	84.9
C-C	C[CH]CPOC(C)=O + [CH3]	86.4
C-C	[CH3] + CC(C)CPO[C]=O	93.9
C-H	C[C](C)CPOC(C)=O + [H]	94.2
C-H	CC(=O)OP[CH]C(C)C + [H]	96.6
C-H	[CH2]C(=O)OPCC(C)C + [H]	98.7
C-H	[CH2]C(C)CPOC(C)=O + [H]	101.9

### CC(=O)OPC[N+](=O)[O-]

bond	radicals formed	bond dissociation enthalpy (kcal/mol)
C-N	[CH2]POC(C)=O + O=[N+][O-]	57.0
C-P	CC(=O)O[PH] + [CH2][N+](=O)[O-]	72.0
C-O	C[C]=O + [O]PC[N+](=O)[O-]	76.1
P-H	CC(=O)O[P]C[N+](=O)[O-] + [H]	80.4
O-P	CC([O])=O + O=[N+]([O-])C[PH]	86.7
C-H	CC(=O)OP[CH][N+](=O)[O-] + [H]	96.6
C-C	[CH3] + O=[C]OPC[N+](=O)[O-]	97.1
C-H	[CH2]C(=O)OPC[N+](=O)[O-] + [H]	98.7

### CC(C)(C)CPBr

bond	radicals formed	bond dissociation enthalpy (kcal/mol)
Br-P	CC(C)(C)C[PH] + [Br]	68.0
C-P	[CH2]C(C)(C)C + [PH]Br	69.9
P-H	CC(C)(C)C[P]Br + [H]	76.3
C-C	C[C](C)C + [CH2]PBr	82.4
C-C	[CH3] + C[C](C)CPBr	84.4
C-H	CC(C)(C)[CH]PBr + [H]	94.5
C-H	[CH2]C(C)(C)CPBr + [H]	101.9